Bond strengths of CCC1CCC(=O)C(CO)C1 (calculated, gas phase, 298.15 K, machine-learned potential, ±2 kJ/mol):

bond	radicals formed	bond dissociation enthalpy (kJ/mol)
C-C	CCC1C[CH]C(=O)CC1 + [CH2]O	336.5
C-C	ethyl radical ([CH2]C) + O=C1CC[CH]CC1CO	368.8
C-C	methyl radical ([CH3]) + [CH2]C1CCC(=O)C(CO)C1	375.3
C-H	CCC1CCC(=O)[C](CO)C1 + hydrogen atom ([H])	377.0
C-H	CCC1C[CH]C(=O)C(CO)C1 + hydrogen atom ([H])	382.5
C-H	CCC1CCC(=O)C([CH]O)C1 + hydrogen atom ([H])	397.5
C-O	[CH2]C1CC(CC)CCC1=O + hydroxyl radical ([OH])	405.1
C-H	CC[C]1CCC(=O)C(CO)C1 + hydrogen atom ([H])	410.4
C-H	CCC1[CH]CC(=O)C(CO)C1 + hydrogen atom ([H])	413.1
C-H	CCC1[CH]C(CO)C(=O)CC1 + hydrogen atom ([H])	413.2
C-H	C[CH]C1CCC(=O)C(CO)C1 + hydrogen atom ([H])	413.2
C-H	[CH2]CC1CCC(=O)C(CO)C1 + hydrogen atom ([H])	423.9
O-H	CCC1CCC(=O)C(C[O])C1 + hydrogen atom ([H])	448.1